Heats of reaction (computed, gas phase, 298.15 K, machine-learned potential, ±0.6 kcal/mol):

reaction: reaction enthalpy (kcal/mol) | Gibbs energy of reaction (kcal/mol)
- PC=CCC1CC=CCC1 = C=CCC=CP + 1,3-butadiene, C=CC=C: 39.5 | 24.7
- CC(Cl)CC=CP = C=CCC=CP + hydrogen chloride, Cl: 16.6 | 6.1
- C=CCCC(O)P = C=CCC=CP + water, O: 7.2 | -4.1
- ethylene, C=C + CCC=CP = C=CCC=CP + methane, C: -5.6 | -4.7
- CP(CCl)c1ccno1 + hydrogen chloride, Cl = CP(C)c1ccno1 + chlorine, ClCl: 25.5 | 24.8
- CP(C)c1oncc1[N+](=O)[O-] + water, O = CP(C)c1ccno1 + nitric acid, O[N+](=O)[O-]: 25.4 | 23.6
- CP(C)c1cc([N+](=O)[O-])no1 + water, O = CP(C)c1ccno1 + nitric acid, O[N+](=O)[O-]: 21.7 | 20.4
- CP(C)c1cc(Cl)no1 + hydrogen chloride, Cl = CP(C)c1ccno1 + chlorine, ClCl: 26.3 | 25.7
- C#CCC(CCl)OC + hydrogen chloride, Cl = C#CCC(C)OC + chlorine, ClCl: 27.2 | 26.4
- ethylacetylene, C#CCC + CCOC = C#CCC(C)OC + methane, C: -5.6 | -3.7
- C=CCC(C)OC = C#CCC(C)OC + hydrogen, [H][H]: 39.8 | 31.0
- C#CCC(C)OCCl + hydrogen chloride, Cl = C#CCC(C)OC + chlorine, ClCl: 32.4 | 31.6
- CB(O)O + propane, CCC = CCCB(O)O + methane, C: -0.2 | 2.0
- CCC(Cl)B(O)O + hydrogen chloride, Cl = CCCB(O)O + chlorine, ClCl: 31.9 | 31.1
- OB(O)CCCCl + hydrogen chloride, Cl = CCCB(O)O + chlorine, ClCl: 29.9 | 29.2
- ethane, CC + CCB(O)O = CCCB(O)O + methane, C: -2.5 | -1.5
- OC(Cl)c1ccc(S)nn1 + hydrogen chloride, Cl = OCc1ccc(S)nn1 + chlorine, ClCl: 32.9 | 32.0
- O=Cc1ccc(S)nn1 + hydrogen, [H][H] = OCc1ccc(S)nn1: -17.3 | -8.8
- OCc1nnc(S)cc1Cl + hydrogen chloride, Cl = OCc1ccc(S)nn1 + chlorine, ClCl: 28.4 | 27.7
- methanol, CO + Cc1ccc(S)nn1 = OCc1ccc(S)nn1 + methane, C: -5.8 | -3.2
- CC(Cl)c1ncccc1N + hydrogen chloride, Cl = CCc1ncccc1N + chlorine, ClCl: 31.7 | 30.7
- ethane, CC + Cc1ncccc1N = CCc1ncccc1N + methane, C: -2.1 | -1.2
- CCc1ncc([N+](=O)[O-])cc1N + water, O = CCc1ncccc1N + nitric acid, O[N+](=O)[O-]: 29.8 | 28.5
- Nc1cccnc1CCCl + hydrogen chloride, Cl = CCc1ncccc1N + chlorine, ClCl: 30.0 | 29.3
- CS(=O)(=O)C1CCCC1Cl + hydrogen chloride, Cl = methylsulfonylcyclopentane, CS(=O)(=O)C1CCCC1 + chlorine, ClCl: 30.4 | 29.7
- CS(=O)(=O)C1(Cl)CCCC1 + hydrogen chloride, Cl = methylsulfonylcyclopentane, CS(=O)(=O)C1CCCC1 + chlorine, ClCl: 28.1 | 27.7
- CC(O)C(=O)OCS = C=CC(=O)OCS + water, O: 11.7 | 0.6
- propene, C=CC + O=COCS = C=CC(=O)OCS + methane, C: -9.6 | -7.6
- O=C(OCS)C1CC=CCC1 = C=CC(=O)OCS + 1,3-butadiene, C=CC=C: 39.4 | 24.7
- O=C(OCS)C(Br)CBr = C=CC(=O)OCS + bromine, BrBr: 24.6 | 13.2
- CSc1[nH]cnc1Cl + hydrogen chloride, Cl = CSc1cnc[nH]1 + chlorine, ClCl: 29.9 | 29.5
- CSc1cnc([N+](=O)[O-])[nH]1 + water, O = CSc1cnc[nH]1 + nitric acid, O[N+](=O)[O-]: 27.0 | 25.5
- ClCSc1cnc[nH]1 + hydrogen chloride, Cl = CSc1cnc[nH]1 + chlorine, ClCl: 29.7 | 29.1
- CS(=O)c1cnc[nH]1 + water, O = CSc1cnc[nH]1 + hydrogen peroxide, OO: 51.3 | 49.8
- C#Cc1c(N)coc1Cl + hydrogen chloride, Cl = C#Cc1cocc1N + chlorine, ClCl: 26.7 | 26.3
- C#Cc1coc([N+](=O)[O-])c1N + water, O = C#Cc1cocc1N + nitric acid, O[N+](=O)[O-]: 31.7 | 30.1
- C=Cc1cocc1N = C#Cc1cocc1N + hydrogen, [H][H]: 40.2 | 31.0
- C#Cc1c(N)coc1[N+](=O)[O-] + water, O = C#Cc1cocc1N + nitric acid, O[N+](=O)[O-]: 24.0 | 22.7
- C=C(C)C(C)=O + hydrogen chloride, Cl = CC(=O)C(C)CCl: -11.2 | -0.8
- CC(=O)C(C)CO + hydrogen chloride, Cl = CC(=O)C(C)CCl + water, O: -4.3 | -5.1
- CC(CCl)C(C)(O)O = CC(=O)C(C)CCl + water, O: 5.8 | -6.7
- CN=C(C)C(C)CCl + water, O = CC(=O)C(C)CCl + methylamine, CN: 0.9 | -0.2
- O=C(NCO)C(Cl)[N+](=O)[O-] + hydrogen chloride, Cl = O=C(C[N+](=O)[O-])NCO + chlorine, ClCl: 21.0 | 20.6
- CC(=O)NCO + nitromethane, C[N+](=O)[O-] = O=C(C[N+](=O)[O-])NCO + methane, C: -0.2 | 3.1
- NCC(=O)NCO + 2 water, O = O=C(C[N+](=O)[O-])NCO + 3 hydrogen, [H][H]: 108.4 | 105.0
- O=C(C[N+](=O)[O-])NC(O)Cl + hydrogen chloride, Cl = O=C(C[N+](=O)[O-])NCO + chlorine, ClCl: 30.2 | 29.2